## Conformers (calculated, isolated molecules, atoms numbered as in the SMILES, hydrogens last, machine-learned potential, ±0.4 kJ/mol)

### C=CCN(N)c1ccccc1

conformer: shape, ΔE (kJ/mol)
1: C1-C2-C3-N4 113°; C2-C3-N4-N5 -68°; C3-N4-N5-H17 -74°; C3-N4-C6-C7 20°, 0.0
2: C1-C2-C3-N4 -113°; C2-C3-N4-N5 73°; C3-N4-N5-H17 -97°; C3-N4-C6-C7 -26°, 1.7
3: C1-C2-C3-N4 -5°; C2-C3-N4-N5 -79°; C3-N4-N5-H17 -136°; C3-N4-C6-C7 14°, 2.1
4: C1-C2-C3-N4 -124°; C2-C3-N4-N5 58°; C3-N4-N5-H17 48°; C3-N4-C6-C7 -174°, 2.8
5: C1-C2-C3-N4 136°; C2-C3-N4-N5 -50°; C3-N4-N5-H17 -104°; C3-N4-C6-C7 169°, 7.8

### CC(=O)OCCCC#N

1: C1-C2-O4-C5 -179°; C2-O4-C5-C6 -82°; O4-C5-C6-C7 -58°; C5-C6-C7-C8 -62°, 0.0
2: C1-C2-O4-C5 176°; C2-O4-C5-C6 -77°; O4-C5-C6-C7 -54°; C5-C6-C7-C8 75°, 0.1
3: C1-C2-O4-C5 179°; C2-O4-C5-C6 176°; O4-C5-C6-C7 61°; C5-C6-C7-C8 61°, 0.8
4: C1-C2-O4-C5 180°; C2-O4-C5-C6 -180°; O4-C5-C6-C7 -62°; C5-C6-C7-C8 -178°, 2.1
5: C1-C2-O4-C5 -180°; C2-O4-C5-C6 -81°; O4-C5-C6-C7 179°; C5-C6-C7-C8 61°, 2.5

### CN[C@H]1CC[C@H]2CCC[C@]21C

1: C1-N2-C3-C4 71°, 0.0
2: C1-N2-C3-C4 66°, 0.2
3: C1-N2-C3-C4 169°, 1.6
4: C1-N2-C3-C4 69°, 3.2